## Geometry (computed, gas phase, Å, at the energy minimum)

12
C4H5NOS
N 0.95 1.70 -3.39
H -1.50 1.09 -1.40
C 0.34 1.40 -2.46
O 0.10 1.41 -0.03
H 0.07 -0.30 2.50
H 1.12 -0.37 -0.53
S -1.00 -1.06 0.48
C -0.42 1.00 -1.29
C -0.06 -1.26 2.01
H 0.91 -1.71 1.81
C 0.12 0.02 -0.35
H -0.64 -1.92 2.65
SMILES: CS[C@@H]1O[C@H]1C#N